Calculated enthalpies of homolysis (isolated molecules, 298.15 K, some bonds left out, machine-learned potential, ±1.9 kJ/mol)

CCCCOC(C)=O

bond,radicals formed,enthalpy of homolysis (kJ/mol)
C-C,[CH3] + [CH2]CCOC(C)=O,375.5
C-C,[CH2]C + [CH2]COC(C)=O,375.7
C-C,[CH2]CC + [CH2]OC(C)=O,374.2
C-O,[CH2]CCC + CC([O])=O,373.3
C-O,CCCC[O] + C[C]=O,418.0
C-C,CCCCO[C]=O + [CH3],393.0
C-H,[CH2]CCCOC(C)=O + [H],424.6
C-H,C[CH]CCOC(C)=O + [H],414.4
C-H,CC[CH]COC(C)=O + [H],419.3
C-H,CCC[CH]OC(C)=O + [H],410.5
C-H,[CH2]C(=O)OCCCC + [H],413.1

Oc1ccns1

bond,radicals formed,enthalpy of homolysis (kJ/mol)
C-O,[OH] + [c]1ccns1,463.6
O-H,[O]c1ccns1 + [H],331.7
C-H,Oc1[c]cns1 + [H],489.0
C-H,Oc1c[c]ns1 + [H],459.4

COC(C)O[N+](=O)[O-]

bond,radicals formed,enthalpy of homolysis (kJ/mol)
C-O,[CH3] + CC([O])O[N+](=O)[O-],350.8
C-O,C[CH]OC + [O][N+](=O)[O-],352.5
C-H,[CH2]OC(C)O[N+](=O)[O-] + [H],410.4
C-H,[CH2]C(OC)O[N+](=O)[O-] + [H],434.7
N-O,COC(C)[O] + O=[N+][O-],161.5

O=C(O)N(F)Br

bond,radicals formed,enthalpy of homolysis (kJ/mol)
C-O,O=[C]N(F)Br + [OH],442.2
C-N,O=[C]O + F[N]Br,268.5
F-N,O=C(O)[N]Br + [F],243.5
Br-N,O=C(O)[N]F + [Br],158.4
O-H,[O]C(=O)N(F)Br + [H],461.8

COC1CCOCN1

bond,radicals formed,enthalpy of homolysis (kJ/mol)
C-O,[CH3] + [O]C1CCOCN1,351.5
C-O,C[O] + [CH]1CCOCN1,363.9
C-H,[CH2]OC1CCOCN1 + [H],405.6
C-H,CO[C]1CCOCN1 + [H],396.9
C-H,COC1[CH]COCN1 + [H],427.3
C-H,COC1C[CH]OCN1 + [H],400.9
C-H,COC1CCO[CH]N1 + [H],403.4
N-H,COC1CCOC[N]1 + [H],414.8

CC1CCN(Br)CC1

bond,radicals formed,enthalpy of homolysis (kJ/mol)
C-C,[CH3] + BrN1CC[CH]CC1,375.5
Br-N,CC1CC[N]CC1 + [Br],205.5
C-H,[CH2]C1CCN(Br)CC1 + [H],426.8
C-H,C[C]1CCN(Br)CC1 + [H],408.3
C-H,CC1[CH]CN(Br)CC1 + [H],420.3

CSCNC(=O)OCO

bond,radicals formed,enthalpy of homolysis (kJ/mol)
C-S,[CH3] + O=C(NC[S])OCO,315.5
C-S,C[S] + [CH2]NC(=O)OCO,285.0
C-N,[CH2]SC + [NH]C(=O)OCO,379.9
C-N,CSC[NH] + O=[C]OCO,434.2
C-O,CSCN[C]=O + [O]CO,416.3
C-O,CSCNC([O])=O + [CH2]O,394.8
C-O,[CH2]OC(=O)NCSC + [OH],424.6
C-H,[CH2]SCNC(=O)OCO + [H],396.9
C-H,CS[CH]NC(=O)OCO + [H],386.7
N-H,CSC[N]C(=O)OCO + [H],454.9
C-H,CSCNC(=O)O[CH]O + [H],410.9
O-H,CSCNC(=O)OC[O] + [H],449.8

FC(F)C1CCSC1

bond,radicals formed,enthalpy of homolysis (kJ/mol)
C-F,[F] + F[CH]C1CCSC1,507.4
C-C,F[CH]F + [CH]1CCSC1,391.3
C-H,F[C](F)C1CCSC1 + [H],424.9
C-H,FC(F)[C]1CCSC1 + [H],412.7
C-H,FC(F)C1[CH]CSC1 + [H],410.8
C-H,FC(F)C1C[CH]SC1 + [H],380.4
C-H,FC(F)C1[CH]SCC1 + [H],379.3